Isomers (computed, gas phase, 298.15 K):

C18H24N4O2 (±1 kcal/mol):

isomer: relative enthalpy (kcal/mol)
O=C(NCn1cncc1Oc1ccccn1)C1CCCCCCC1: 0.0
C[C@@H]([C@@H]1CC[C@@H]2CCCO[C@H]21)N(C(=O)c1ccc[nH]1)c1cn[nH]c1: 3.3
CN(C)c1c(O)c(C(=O)NC2CCCCCC2)cc2ccnnc12: 7.8

C9H16O2S (±0.2 kcal/mol):

CO[C@@]12CCCC[C@H]1SCOC2: 0.0
CO[C@@]12CCCC[C@@H]1SCOC2: 3.1

C12H15NO (±0.2 kcal/mol):

CC(=O)C/C=C/c1cccc(CN)c1: 0.0
CC(=O)C/C=C\c1cccc(CN)c1: 0.3